Conformers of O=CC/C=C\c1ccc(F)cc1 (calculated, gas phase, atoms numbered as in the SMILES, hydrogens last, machine-learned potential, ±0.4 kJ/mol):

conformer	shape	ΔE (kJ/mol)
1	O1-C2-C3-C4 -115°; C2-C3-C4-C5 102°; C4-C5-C6-C7 145°	0.0
2	O1-C2-C3-C4 11°; C2-C3-C4-C5 -103°; C4-C5-C6-C7 -134°	1.6
3	O1-C2-C3-C4 119°; C2-C3-C4-C5 126°; C4-C5-C6-C7 45°	4.7
4	O1-C2-C3-C4 -150°; C2-C3-C4-C5 43°; C4-C5-C6-C7 35°	6.0